Conformers (computed, isolated molecules, atoms numbered as in the SMILES, hydrogens last, from a machine-learned potential, ±0.1 kcal/mol):

O=C(O)c1c[nH]c(Cl)n1:

conformer: shape | ΔE (kcal/mol)
- 1: O1-C2-O3-H10 180°; O1-C2-C4-C5 0°; hydrogen bond O3-H···N9 2.12 Å | 0.00
- 2: O1-C2-O3-H10 0°; O1-C2-C4-C5 0° | 1.51
- 3: O1-C2-O3-H10 0°; O1-C2-C4-C5 -180° | 2.22

12
O=C(O)c1c[nH]c(Cl)n1 conformer 1, 0.00 kcal/mol
O -1.70 0.18 -2.25
C -0.96 0.76 -1.51
O -0.69 2.07 -1.64
C -0.26 0.12 -0.38
C -0.32 -1.19 0.01
N 0.50 -1.26 1.10
C 1.01 -0.02 1.31
Cl 2.09 0.28 2.58
N 0.58 0.84 0.44
H -0.08 2.32 -0.93
H -0.87 -2.03 -0.38
H 0.71 -2.08 1.66

12
O=C(O)c1c[nH]c(Cl)n1 conformer 2, 1.51 kcal/mol
O -0.58 0.42 2.54
C 0.28 0.07 1.77
O 1.52 -0.28 2.15
C 0.08 0.01 0.32
C -1.09 0.31 -0.31
N -0.85 0.11 -1.64
C 0.45 -0.30 -1.74
Cl 1.14 -0.64 -3.26
N 1.05 -0.38 -0.59
H 1.53 -0.20 3.11
H -2.04 0.64 0.07
H -1.48 0.24 -2.41

12
O=C(O)c1c[nH]c(Cl)n1 conformer 3, 2.22 kcal/mol
O -2.26 0.36 1.58
C -1.28 -0.26 1.27
O -0.90 -1.41 1.88
C -0.33 0.10 0.20
C 0.79 -0.59 -0.18
N 1.32 0.13 -1.21
C 0.50 1.21 -1.39
Cl 0.85 2.36 -2.59
N -0.50 1.23 -0.57
H -1.56 -1.57 2.56
H 1.22 -1.50 0.18
H 2.15 -0.07 -1.74

CN(CCN)C(=O)CCl:

- 1: C1-N2-C3-C4 -71°; N2-C3-C4-N5 -59°; C3-C4-N5-H17 74°; C1-N2-C6-O7 1°; N2-C6-C8-Cl9 68° | 0.00
- 2: C1-N2-C3-C4 104°; N2-C3-C4-N5 -56°; C3-C4-N5-H17 76°; C1-N2-C6-O7 176°; N2-C6-C8-Cl9 -72° | 0.59
- 3: C1-N2-C3-C4 105°; N2-C3-C4-N5 -57°; C3-C4-N5-H17 -168°; C1-N2-C6-O7 177°; N2-C6-C8-Cl9 70° | 1.06
- 4: C1-N2-C3-C4 85°; N2-C3-C4-N5 60°; C3-C4-N5-H17 -65°; C1-N2-C6-O7 180°; N2-C6-C8-Cl9 68° | 1.08
- 5: C1-N2-C3-C4 -86°; N2-C3-C4-N5 -179°; C3-C4-N5-H17 71°; C1-N2-C6-O7 173°; N2-C6-C8-Cl9 73° | 1.37

CCCC(=O)O/N=C\N(C)C:

- 1: C1-C2-C3-C4 -180°; C2-C3-C4-O5 0°; C3-C4-O6-N7 0°; C4-O6-N7-C8 -179°; N7-C8-N9-C10 10° | 0.00
- 2: C1-C2-C3-C4 -73°; C2-C3-C4-O5 -6°; C3-C4-O6-N7 0°; C4-O6-N7-C8 176°; N7-C8-N9-C10 -167° | 0.05
- 3: C1-C2-C3-C4 -178°; C2-C3-C4-O5 98°; C3-C4-O6-N7 -2°; C4-O6-N7-C8 -176°; N7-C8-N9-C10 13° | 0.66